# Deprotonation enthalpies of C#CCC(=O)Nc1cccc(C(N)=O)c1, calculated (gas phase, 298.15 K, machine-learned potential, ±3 kJ/mol)

ion formed	atom	deprotonation enthalpy (kJ/mol)
C#CCC(=O)[N-]c1cccc(C(N)=O)c1	N	1422.3
C#C[CH-]C(=O)Nc1cccc(C(N)=O)c1	C	1433.5
C#CCC(=O)Nc1cccc(C([NH-])=O)c1	N	1467.5
[C-]#CCC(=O)Nc1cccc(C(N)=O)c1	C	1499.7